**Isomers, computed (isolated molecules, 298.15 K)**

C7H11NO4 (±0.02 eV):

isomer: enthalpy above the lowest of these (eV)
C=CO[C@@H](/C=C\CCO)[N+](=O)[O-]: 0.000
C=CO[C@@H](/C=C/[N+](=O)[O-])COC: 0.500
C=CO[C@@H](/C=C/COC)[N+](=O)[O-]: 0.509

C10H16ClNO2 (±0.01 eV):

C=C[C@@H]1COCC[C@@H](Cl)[C@@H]1NC(C)=O: 0.000
C=C[C@@H]1COCC[C@@H](Cl)[C@H]1NC(C)=O: 0.038
C=C[C@@H]1COCC[C@H](Cl)[C@@H]1NC(C)=O: 0.049
C=C[C@@H]1COCC[C@H](Cl)[C@H]1NC(C)=O: 0.132

C7H13N3O2 (±0.01 eV):

NC(=O)[C@@]12NCC[C@@H]1COCN2: 0.000
NC(=O)[C@@]12NCC[C@H]1COCN2: 0.192

C7H10O2S (±0.009 eV):

CSCC(=O)/C=C/[C@@H]1CO1: 0.000
CSCC(=O)/C=C\[C@@H]1CO1: 0.043

C7H12ClNO2 (±0.02 eV):

CC(=O)C[C@@H](Cl)CNC(C)=O: 0.000
CN(/C=C/CC(=O)O)CCCl: 1.088
CO/C(CCC(C)=O)=N/CCl: 1.259
O=[N+]([O-])[C@H]1CC[C@H](CCl)CC1: 2.876

C11H11NO2Si (±0.011 eV):

N#Cc1ccc(/C=C/C(=O)OC[SiH3])cc1: 0.000
N#Cc1ccc(/C=C\C(=O)OC[SiH3])cc1: 0.204

C8H10ClNO2 (±0.01 eV):

C#C[C@@H]1C[C@]1(Cl)O[C@H](C)NC=O: 0.000
C#C[C@@H]1C[C@@]1(Cl)O[C@@H](C)NC=O: 0.014
C#C[C@@H]1C[C@]1(Cl)O[C@@H](C)NC=O: 0.035
C#C[C@@H]1C[C@@]1(Cl)O[C@H](C)NC=O: 0.072

C18H27N3O (±0.014 eV):

CN/C(=C/c1ccnnc1)[C@@H]1[C@@H](C[C@H]2CCOC2)CC[C@@H]1C: 0.000
CN/C(=C/c1ccnnc1)[C@@H]1[C@H](C[C@H]2CCOC2)CC[C@@H]1C: 0.008
CN/C(=C/c1ccnnc1)[C@@H]1[C@H](C[C@@H]2CCOC2)CC[C@@H]1C: 0.045
CN/C(=C\c1ccnnc1)[C@@H]1[C@@H](C[C@@H]2CCOC2)CC[C@@H]1C: 0.102